# Calculated electron affinities of radicals (isolated molecules, 298.15 K, ±0.5 kcal/mol)

radical                           anion                              electron affinity (kcal/mol)
[C]#CCCC(Cl)CF                    [C-]#CCCC(Cl)CF                    75.6
CC(C)C1CC(Cl)NC1[N]C(=O)c1ccccc1  CC(C)C1CC(Cl)NC1[N-]C(=O)c1ccccc1  74.8
[CH2]C(=O)Oc1cc(SC)[nH]n1         [CH2-]C(=O)Oc1cc(SC)[nH]n1         51.0
CSC1=CC(OC(C)=O)=N[N]1            CSc1cc(OC(C)=O)n[n-]1              69.9
[CH2]C(=O)OC1CCC(=O)C(C(C)C)C1    [CH2-]C(=O)OC1CCC(=O)C(C(C)C)C1    48.9
CC(=O)OC1C[CH]C(=O)C(C(C)C)C1     CC(=O)OC1C[CH-]C(=O)C(C(C)C)C1     45.6
CC(=O)OC1CCC(=O)[C](C(C)C)C1      CC(=O)OC1CCC(=O)[C-](C(C)C)C1      42.2
[CH2]C(=O)Oc1ccc2cccc(Br)c2c1     [CH2-]C(=O)Oc1ccc2cccc(Br)c2c1     55.1
[NH]C(=O)CC(=O)N=COc1ccccc1       [NH-]C(=O)CC(=O)N=COc1ccccc1       80.2
NC(=O)[CH]C(=O)N=COc1ccccc1       NC(=O)[CH-]C(=O)N=COc1ccccc1       68.2
[NH]CCOC(=O)C(O)C1CC1             [NH-]CCOC(=O)C(O)C1CC1             29.2
NCCOC(=O)[C](O)C1CC1              NCCOC(=O)[C-](O)C1CC1              31.9
NCCOC(=O)C([O])C1CC1              NCCOC(=O)C([O-])C1CC1              59.1
COCC(=O)C=C([O])S                 COCC(=O)C=C([O-])S                 77.3
COCC(=O)C=C(O)[S]                 COCC(=O)C=C(O)[S-]                 75.5
C=CS(=O)(=O)[CH]CC=O              C=CS(=O)(=O)[CH-]CC=O              58.4
C=CS(=O)(=O)C[CH]C=O              C=CS(=O)(=O)C[CH-]C=O              61.5